**Bond lengths and angles, computed (gas phase, atoms numbered as in the SMILES, hydrogens last)**

**C#CCS(=O)(=O)NCC(C)(C)C**

bond     length (Å)
C1#C2    1.204
C2-C3    1.452
C3-S4    1.799
S4=O5    1.423
S4=O6    1.426
S4-N7    1.623
N7-C8    1.464
C8-C9    1.531
C9-C10   1.527
C9-C11   1.525
C9-C12   1.526
C1-H13   1.062
C3-H14   1.089
C3-H15   1.089
N7-H16   1.011
C8-H17   1.090
C8-H18   1.096
C10-H19  1.090
C10-H20  1.092
C10-H21  1.091
C11-H22  1.091
C11-H23  1.090
C11-H24  1.089
C12-H25  1.091
C12-H26  1.090
C12-H27  1.091

angle       value (degrees)
C1-C2-C3    177.6
C2-C3-S4    111.9
C3-S4-O5    107.7
C3-S4-O6    105.4
C3-S4-N7    105.9
O5-S4-O6    122.1
O5-S4-N7    106.7
O6-S4-N7    108.1
S4-N7-C8    119.4
N7-C8-C9    112.1
C8-C9-C10   110.1
C8-C9-C11   110.0
C8-C9-C12   107.2
C10-C9-C11  110.0

**C#CCS(=O)(=O)NCC(C)=O**

bond     length (Å)
C1#C2    1.205
C2-C3    1.453
C3-S4    1.799
S4=O5    1.424
S4=O6    1.424
S4-N7    1.629
N7-C8    1.449
C8-C9    1.520
C9-C10   1.500
C9=O11   1.211
C1-H12   1.062
C3-H13   1.090
C3-H14   1.089
N7-H15   1.013
C8-H16   1.089
C8-H17   1.093
C10-H18  1.085
C10-H19  1.090
C10-H20  1.091

angle       value (degrees)
C1-C2-C3    179.1
C2-C3-S4    113.7
C3-S4-O5    107.6
C3-S4-O6    105.2
C3-S4-N7    107.5
O5-S4-O6    122.5
O5-S4-N7    107.3
O6-S4-N7    106.0
S4-N7-C8    119.8
N7-C8-C9    112.3
C8-C9-C10   116.3
C8-C9-O11   120.5
C10-C9-O11  123.2

**C#CCS(=O)(=O)NCC=O**

bond    length (Å)
C1#C2   1.204
C2-C3   1.452
C3-S4   1.787
S4=O5   1.427
S4=O6   1.426
S4-N7   1.629
N7-C8   1.447
C8-C9   1.503
C9=O10  1.206
C1-H11  1.062
C3-H12  1.088
C3-H13  1.090
N7-H14  1.014
C8-H15  1.093
C8-H16  1.093
C9-H17  1.101

angle      value (degrees)
C1-C2-C3   179.2
C2-C3-S4   112.3
C3-S4-O5   107.3
C3-S4-O6   106.3
C3-S4-N7   103.1
O5-S4-O6   121.8
O5-S4-N7   109.6
O6-S4-N7   107.1
S4-N7-C8   120.7
N7-C8-C9   109.7
C8-C9-O10  123.2

**C#CCS(=O)(=O)NCCN**

bond     length (Å)
C1#C2    1.204
C2-C3    1.452
C3-S4    1.801
S4=O5    1.427
S4=O6    1.423
S4-N7    1.617
N7-C8    1.458
C8-C9    1.516
C9-N10   1.462
C1-H11   1.062
C3-H12   1.089
C3-H13   1.089
N7-H14   1.014
C8-H15   1.097
C8-H16   1.087
C9-H17   1.094
C9-H18   1.089
N10-H19  1.011
N10-H20  1.010

angle      value (degrees)
C1-C2-C3   177.2
C2-C3-S4   112.0
C3-S4-O5   105.2
C3-S4-O6   107.3
C3-S4-N7   106.3
O5-S4-O6   122.1
O5-S4-N7   107.9
O6-S4-N7   107.1
S4-N7-C8   119.6
N7-C8-C9   108.0
C8-C9-N10  109.2